## Conformers of CS(=O)(=O)c1cc(F)nc(C=O)c1 (computed, gas phase, atoms numbered as in the SMILES, hydrogens last, machine-learned potential, ±0.004 eV)

conformer	shape	relative energy (eV)
1	C1-S2-C5-C6 103°; N9-C10-C11-O12 -179°	0.000
2	C1-S2-C5-C6 92°; N9-C10-C11-O12 -2°	0.159